Deprotonation enthalpies (calculated, gas phase, 298.15 K, ±0.02 eV)

**CS(=O)(=O)COC(=O)C(N)C#N**

ion formed: atom; deprotonation enthalpy (eV)
CS(=O)(=O)COC(=O)[C-](N)C#N: C; 14.179
[CH2-]S(=O)(=O)COC(=O)C(N)C#N: C; 15.151
CS(=O)(=O)[CH-]OC(=O)C(N)C#N: C; 15.333
CS(=O)(=O)COC(=O)C([NH-])C#N: N; 15.363

**CS(=O)(=O)COC(=O)C(N)C(=O)O**

CS(=O)(=O)COC(=O)C(N)C(=O)[O-]: O; 13.946
CS(=O)(=O)COC(=O)[C-](N)C(=O)O: C; 14.315
[CH2-]S(=O)(=O)COC(=O)C(N)C(=O)O: C; 15.195
CS(=O)(=O)[CH-]OC(=O)C(N)C(=O)O: C; 15.455

**CS(=O)(=O)COC(=O)C(N)C(F)(F)F**

CS(=O)(=O)COC(=O)[C-](N)C(F)(F)F: C; 14.652
CS(=O)(=O)[CH-]OC(=O)C(N)C(F)(F)F: C; 15.393
[CH2-]S(=O)(=O)COC(=O)C(N)C(F)(F)F: C; 15.403
CS(=O)(=O)COC(=O)C([NH-])C(F)(F)F: N; 15.500

**CS(=O)(=O)COC(=O)C(N)C(N)=O**

CS(=O)(=O)COC(=O)[C-](N)C(N)=O: C; 14.528
CS(=O)(=O)COC(=O)C(N)C([NH-])=O: N; 14.794
[CH2-]S(=O)(=O)COC(=O)C(N)C(N)=O: C; 15.069
CS(=O)(=O)[CH-]OC(=O)C(N)C(N)=O: C; 15.221
CS(=O)(=O)COC(=O)C([NH-])C(N)=O: N; 15.649

**CS(=O)(=O)COC(=O)C(N)C=O**

CS(=O)(=O)COC(=O)[C-](N)C=O: C; 14.046
[CH2-]S(=O)(=O)COC(=O)C(N)C=O: C; 15.238
CS(=O)(=O)[CH-]OC(=O)C(N)C=O: C; 15.407
CS(=O)(=O)COC(=O)C([NH-])C=O: N; 15.595

**CS(=O)(=O)COC(=O)C(N)CN**

CS(=O)(=O)COC(=O)[C-](N)CN: C; 15.283
[CH2-]S(=O)(=O)COC(=O)C(N)CN: C; 15.299
CS(=O)(=O)[CH-]OC(=O)C(N)CN: C; 15.543
CS(=O)(=O)COC(=O)C([NH-])CN: N; 16.146
CS(=O)(=O)COC(=O)C(N)C[NH-]: N; 16.317